Bond dissociation enthalpies (calculated, isolated molecules, 298.15 K, some bonds left out, from a machine-learned potential, ±0.02 eV)

CC#CCC(=O)NO:

bond: radicals formed | bond dissociation enthalpy (eV)
C-C: methyl radical, [CH3] + [C]#CCC(=O)NO | 5.493
C-C: [C]#CC + [CH2]C(=O)NO | 5.234
C-N: CC#CC[C]=O + [NH]O | 3.486
N-O: CC#CCC([NH])=O + hydroxyl radical, [OH] | 3.142
C-H: [CH2]C#CCC(=O)NO + hydrogen atom, [H] | 3.972
C-H: CC#C[CH]C(=O)NO + hydrogen atom, [H] | 3.713
N-H: CC#CCC(=O)[N]O + hydrogen atom, [H] | 3.823
O-H: CC#CCC(=O)N[O] + hydrogen atom, [H] | 3.497

CC(=O)CCC(=O)NO:

C-C: methyl radical, [CH3] + O=[C]CCC(=O)NO | 3.766
C-C: acetyl radical, C[C]=O + [CH2]CC(=O)NO | 3.763
C-C: [CH2]C(C)=O + [CH2]C(=O)NO | 3.606
C-N: CC(=O)CC[C]=O + [NH]O | 3.485
N-O: CC(=O)CCC([NH])=O + hydroxyl radical, [OH] | 3.095
C-H: [CH2]C(=O)CCC(=O)NO + hydrogen atom, [H] | 4.182
C-H: CC(=O)[CH]CC(=O)NO + hydrogen atom, [H] | 4.022
C-H: CC(=O)C[CH]C(=O)NO + hydrogen atom, [H] | 4.173
N-H: CC(=O)CCC(=O)[N]O + hydrogen atom, [H] | 3.748
O-H: CC(=O)CCC(=O)N[O] + hydrogen atom, [H] | 3.438

CC(=O)NCC(=O)NO:

C-C: methyl radical, [CH3] + O=[C]NCC(=O)NO | 3.961
C-N: acetyl radical, C[C]=O + [NH]CC(=O)NO | 4.196
C-N: CC([NH])=O + [CH2]C(=O)NO | 4.046
C-N: CC(=O)NC[C]=O + [NH]O | 3.520
N-O: CC(=O)NCC([NH])=O + hydroxyl radical, [OH] | 3.125
C-H: [CH2]C(=O)NCC(=O)NO + hydrogen atom, [H] | 4.274
N-H: CC(=O)[N]CC(=O)NO + hydrogen atom, [H] | 4.749
C-H: CC(=O)N[CH]C(=O)NO + hydrogen atom, [H] | 3.717
N-H: CC(=O)NCC(=O)[N]O + hydrogen atom, [H] | 3.794
O-H: CC(=O)NCC(=O)N[O] + hydrogen atom, [H] | 3.524

CC(=O)NO:

C-N: acetyl radical, C[C]=O + [NH]O | 3.382
N-O: CC([NH])=O + hydroxyl radical, [OH] | 3.049
C-H: [CH2]C(=O)NO + hydrogen atom, [H] | 4.258
N-H: CC(=O)[N]O + hydrogen atom, [H] | 3.680
O-H: CC(=O)N[O] + hydrogen atom, [H] | 3.369

CC(C)CC(=O)NO:

C-C: methyl radical, [CH3] + C[CH]CC(=O)NO | 3.877
C-C: isopropyl radical, C[CH]C + [CH2]C(=O)NO | 3.675
C-N: CC(C)C[C]=O + [NH]O | 3.402
N-O: CC(C)CC([NH])=O + hydroxyl radical, [OH] | 3.071
C-H: [CH2]C(C)CC(=O)NO + hydrogen atom, [H] | 4.418
C-H: C[C](C)CC(=O)NO + hydrogen atom, [H] | 4.221
C-H: CC(C)[CH]C(=O)NO + hydrogen atom, [H] | 4.143
N-H: CC(C)CC(=O)[N]O + hydrogen atom, [H] | 3.696
O-H: CC(C)CC(=O)N[O] + hydrogen atom, [H] | 3.393

CCC(=O)NO:

C-C: methyl radical, [CH3] + [CH2]C(=O)NO | 3.725
C-N: CC[C]=O + [NH]O | 3.368
N-O: CCC([NH])=O + hydroxyl radical, [OH] | 3.030
C-H: [CH2]CC(=O)NO + hydrogen atom, [H] | 4.411
C-H: C[CH]C(=O)NO + hydrogen atom, [H] | 4.031
N-H: CCC(=O)[N]O + hydrogen atom, [H] | 3.658
O-H: CCC(=O)N[O] + hydrogen atom, [H] | 3.354

COC(=O)CC(=O)NO:

C-O: methyl radical, [CH3] + [O]C(=O)CC(=O)NO | 3.948
C-O: methoxy radical, C[O] + O=[C]CC(=O)NO | 4.434
C-C: CO[C]=O + [CH2]C(=O)NO | 3.903
C-N: COC(=O)C[C]=O + [NH]O | 3.520
N-O: COC(=O)CC([NH])=O + hydroxyl radical, [OH] | 3.152
C-H: [CH2]OC(=O)CC(=O)NO + hydrogen atom, [H] | 4.345
C-H: COC(=O)[CH]C(=O)NO + hydrogen atom, [H] | 3.993
N-H: COC(=O)CC(=O)[N]O + hydrogen atom, [H] | 3.841
O-H: COC(=O)CC(=O)N[O] + hydrogen atom, [H] | 3.496

COCCC(=O)NO:

C-O: methyl radical, [CH3] + [O]CCC(=O)NO | 3.692
C-O: methoxy radical, C[O] + [CH2]CC(=O)NO | 3.805
C-C: [CH2]OC + [CH2]C(=O)NO | 3.664
C-N: COCC[C]=O + [NH]O | 3.479
N-O: COCCC([NH])=O + hydroxyl radical, [OH] | 3.116
C-H: [CH2]OCCC(=O)NO + hydrogen atom, [H] | 4.220
C-H: CO[CH]CC(=O)NO + hydrogen atom, [H] | 4.143
C-H: COC[CH]C(=O)NO + hydrogen atom, [H] | 4.188
N-H: COCCC(=O)[N]O + hydrogen atom, [H] | 3.755
O-H: COCCC(=O)N[O] + hydrogen atom, [H] | 3.490